Bond lengths and angles (computed, isolated molecules, atoms numbered as in the SMILES, hydrogens last)

**C[C@](COC(=O)c1ccoc1)(CC(F)(F)F)Nc1nnns1**

| bond | length (Å) |
| --- | --- |
| C1-C2 | 1.529 |
| C2-C3 | 1.529 |
| C3-O4 | 1.436 |
| O4-C5 | 1.343 |
| C5=O6 | 1.212 |
| C5-C7 | 1.460 |
| C7:C8 | 1.435 |
| C8:C9 | 1.351 |
| C9:O10 | 1.367 |
| O10:C11 | 1.345 |
| C2-C12 | 1.541 |
| C12-C13 | 1.507 |
| C13-F14 | 1.336 |
| C13-F15 | 1.346 |
| C13-F16 | 1.337 |
| C2-N17 | 1.464 |
| N17-C18 | 1.343 |
| C18:N19 | 1.323 |
| N19:N20 | 1.352 |
| N20:N21 | 1.269 |
| N21:S22 | 1.704 |
| C11:C7 | 1.361 |
| S22:C18 | 1.717 |
| C1-H23 | 1.087 |
| C1-H24 | 1.090 |
| C1-H25 | 1.087 |
| C3-H26 | 1.087 |
| C3-H27 | 1.087 |
| C8-H28 | 1.074 |
| C9-H29 | 1.073 |
| C11-H30 | 1.074 |
| C12-H31 | 1.088 |
| C12-H32 | 1.090 |
| N17-H33 | 1.010 |

| angle | value (degrees) |
| --- | --- |
| C1-C2-C3 | 109.9 |
| C1-C2-C12 | 107.6 |
| C1-C2-N17 | 110.6 |
| C3-C2-C12 | 110.0 |
| C3-C2-N17 | 106.8 |
| C12-C2-N17 | 111.9 |
| C2-C3-O4 | 112.5 |
| C3-O4-C5 | 116.9 |
| O4-C5-O6 | 124.0 |
| O4-C5-C7 | 111.5 |
| O6-C5-C7 | 124.6 |
| C5-C7-C8 | 129.5 |
| C5-C7-C11 | 124.2 |
| C8-C7-C11 | 106.3 |

**COC(=O)COC(=O)OCN(C)C**

| bond | length (Å) |
| --- | --- |
| C1-O2 | 1.433 |
| O2-C3 | 1.341 |
| C3=O4 | 1.198 |
| C3-C5 | 1.509 |
| C5-O6 | 1.416 |
| O6-C7 | 1.339 |
| C7=O8 | 1.205 |
| C7-O9 | 1.321 |
| O9-C10 | 1.475 |
| C10-N11 | 1.405 |
| N11-C12 | 1.454 |
| N11-C13 | 1.454 |
| C1-H14 | 1.083 |
| C1-H15 | 1.087 |
| C1-H16 | 1.086 |
| C5-H17 | 1.089 |
| C5-H18 | 1.089 |
| C10-H19 | 1.087 |
| C10-H20 | 1.087 |
| C12-H21 | 1.089 |
| C12-H22 | 1.088 |
| C12-H23 | 1.095 |
| C13-H24 | 1.088 |
| C13-H25 | 1.095 |
| C13-H26 | 1.089 |

| angle | value (degrees) |
| --- | --- |
| C1-O2-C3 | 114.3 |
| O2-C3-O4 | 124.7 |
| O2-C3-C5 | 108.7 |
| O4-C3-C5 | 126.5 |
| C3-C5-O6 | 108.0 |
| C5-O6-C7 | 113.6 |
| O6-C7-O8 | 125.2 |
| O6-C7-O9 | 108.4 |
| O8-C7-O9 | 126.4 |
| C7-O9-C10 | 114.1 |
| O9-C10-N11 | 110.0 |
| C10-N11-C12 | 113.7 |
| C10-N11-C13 | 113.7 |
| C12-N11-C13 | 112.1 |

**NNc1nncnc1S[C@]12CCOC[C@H]1[C@@H]2C(=O)O**

| bond | length (Å) |
| --- | --- |
| N1-N2 | 1.411 |
| N2-C3 | 1.372 |
| C3:N4 | 1.317 |
| N4:N5 | 1.349 |
| N5:C6 | 1.311 |
| C6:N7 | 1.354 |
| N7:C8 | 1.309 |
| C8-S9 | 1.745 |
| S9-C10 | 1.782 |
| C10-C11 | 1.525 |
| C11-C12 | 1.522 |
| C12-O13 | 1.419 |
| O13-C14 | 1.412 |
| C14-C15 | 1.507 |
| C15-C16 | 1.500 |
| C16-C17 | 1.481 |
| C17=O18 | 1.204 |
| C17-O19 | 1.348 |
| C8:C3 | 1.431 |
| C15-C10 | 1.497 |
| C16-C10 | 1.532 |
| N1-H20 | 1.012 |
| N1-H21 | 1.016 |
| N2-H22 | 1.008 |
| C6-H23 | 1.080 |
| C11-H24 | 1.091 |
| C11-H25 | 1.089 |
| C12-H26 | 1.087 |
| C12-H27 | 1.094 |
| C14-H28 | 1.096 |
| C14-H29 | 1.089 |
| C15-H30 | 1.082 |
| C16-H31 | 1.081 |
| O19-H32 | 0.966 |

| angle | value (degrees) |
| --- | --- |
| N1-N2-C3 | 119.4 |
| N2-C3-N4 | 118.9 |
| N2-C3-C8 | 120.1 |
| N4-C3-C8 | 121.0 |
| C3-N4-N5 | 118.9 |
| N4-N5-C6 | 117.9 |
| N5-C6-N7 | 127.0 |
| C6-N7-C8 | 115.3 |
| N7-C8-S9 | 122.0 |
| N7-C8-C3 | 119.8 |
| S9-C8-C3 | 118.2 |
| C8-S9-C10 | 100.1 |
| S9-C10-C11 | 115.9 |
| S9-C10-C15 | 118.5 |

**CC(=O)c1csc(C(N)=O)n1**

| bond | length (Å) |
| --- | --- |
| C1-C2 | 1.502 |
| C2=O3 | 1.213 |
| C2-C4 | 1.487 |
| C4:C5 | 1.371 |
| C5:S6 | 1.698 |
| S6:C7 | 1.719 |
| C7-C8 | 1.490 |
| C8-N9 | 1.348 |
| C8=O10 | 1.216 |
| C7:N11 | 1.303 |
| N11:C4 | 1.371 |
| C1-H12 | 1.089 |
| C1-H13 | 1.085 |
| C1-H14 | 1.089 |
| C5-H15 | 1.077 |
| N9-H16 | 1.003 |
| N9-H17 | 1.002 |

| angle | value (degrees) |
| --- | --- |
| C1-C2-O3 | 123.0 |
| C1-C2-C4 | 117.1 |
| O3-C2-C4 | 119.9 |
| C2-C4-C5 | 123.8 |
| C2-C4-N11 | 121.3 |
| C5-C4-N11 | 114.9 |
| C4-C5-S6 | 110.5 |
| C5-S6-C7 | 89.0 |
| S6-C7-C8 | 119.5 |
| S6-C7-N11 | 115.5 |
| C8-C7-N11 | 125.0 |
| C7-C8-N9 | 113.8 |
| C7-C8-O10 | 120.8 |
| N9-C8-O10 | 125.4 |

**CCc1cc[nH]c1C(=O)NC(=O)[C@]1(C(N)=O)C[C@H]1C(F)F**

| bond | length (Å) |
| --- | --- |
| C1-C2 | 1.521 |
| C2-C3 | 1.498 |
| C3:C4 | 1.408 |
| C4:C5 | 1.385 |
| C5:N6 | 1.346 |
| N6:C7 | 1.375 |
| C7-C8 | 1.444 |
| C8=O9 | 1.217 |
| C8-N10 | 1.433 |
| N10-C11 | 1.357 |
| C11=O12 | 1.223 |
| C11-C13 | 1.515 |
| C13-C14 | 1.509 |
| C14-N15 | 1.346 |
| C14=O16 | 1.221 |
| C13-C17 | 1.504 |
| C17-C18 | 1.493 |
| C18-C19 | 1.497 |
| C19-F20 | 1.358 |
| C19-F21 | 1.360 |
| C7:C3 | 1.402 |
| C18-C13 | 1.516 |
| C1-H22 | 1.089 |
| C1-H23 | 1.090 |
| C1-H24 | 1.090 |
| C2-H25 | 1.091 |
| C2-H26 | 1.091 |
| C4-H27 | 1.076 |
| C5-H28 | 1.076 |
| N6-H29 | 1.014 |
| N10-H30 | 1.017 |
| N15-H31 | 1.001 |
| N15-H32 | 1.004 |
| C17-H33 | 1.080 |
| C17-H34 | 1.078 |
| C18-H35 | 1.081 |
| C19-H36 | 1.088 |

| angle | value (degrees) |
| --- | --- |
| C1-C2-C3 | 113.2 |
| C2-C3-C4 | 126.7 |
| C2-C3-C7 | 127.1 |
| C4-C3-C7 | 106.3 |
| C3-C4-C5 | 107.7 |
| C4-C5-N6 | 108.6 |
| C5-N6-C7 | 109.5 |
| N6-C7-C8 | 126.9 |
| N6-C7-C3 | 107.9 |
| C8-C7-C3 | 125.2 |
| C7-C8-O9 | 121.8 |
| C7-C8-N10 | 124.1 |
| O9-C8-N10 | 114.1 |
| C8-N10-C11 | 136.3 |

**CCc1cc[nH]c1C(=O)NC(=O)[C@]1(C(N)=O)C[C@@H]1C(F)F**

| bond | length (Å) |
| --- | --- |
| C1-C2 | 1.530 |
| C2-C3 | 1.500 |
| C3:C4 | 1.414 |
| C4:C5 | 1.381 |
| C5:N6 | 1.352 |
| N6:C7 | 1.371 |
| C7-C8 | 1.458 |
| C8=O9 | 1.219 |
| C8-N10 | 1.386 |
| N10-C11 | 1.387 |
| C11=O12 | 1.213 |
| C11-C13 | 1.501 |
| C13-C14 | 1.509 |
| C14-N15 | 1.363 |
| C14=O16 | 1.212 |
| C13-C17 | 1.512 |
| C17-C18 | 1.494 |
| C18-C19 | 1.492 |
| C19-F20 | 1.358 |
| C19-F21 | 1.366 |
| C7:C3 | 1.394 |
| C18-C13 | 1.499 |
| C1-H22 | 1.090 |
| C1-H23 | 1.089 |
| C1-H24 | 1.089 |
| C2-H25 | 1.094 |
| C2-H26 | 1.090 |
| C4-H27 | 1.077 |
| C5-H28 | 1.075 |
| N6-H29 | 1.006 |
| N10-H30 | 1.008 |
| N15-H31 | 1.005 |
| N15-H32 | 1.005 |
| C17-H33 | 1.080 |
| C17-H34 | 1.079 |
| C18-H35 | 1.081 |
| C19-H36 | 1.088 |

| angle | value (degrees) |
| --- | --- |
| C1-C2-C3 | 113.1 |
| C2-C3-C4 | 124.3 |
| C2-C3-C7 | 129.5 |
| C4-C3-C7 | 106.1 |
| C3-C4-C5 | 108.1 |
| C4-C5-N6 | 107.8 |
| C5-N6-C7 | 110.0 |
| N6-C7-C8 | 116.0 |
| N6-C7-C3 | 107.9 |
| C8-C7-C3 | 136.1 |
| C7-C8-O9 | 121.5 |
| C7-C8-N10 | 115.4 |
| O9-C8-N10 | 123.1 |
| C8-N10-C11 | 129.3 |